Computed conformers (gas phase, atoms numbered as in the SMILES, hydrogens last, ±0.4 kJ/mol):

**COC[C@@H](N)S(C)(=O)=O**

conformer,shape,relative energy (kJ/mol)
1,C1-O2-C3-C4 179°; O2-C3-C4-N5 176°; C3-C4-N5-H16 179°; C3-C4-S6-C7 72°,0.0
2,C1-O2-C3-C4 180°; O2-C3-C4-N5 62°; C3-C4-N5-H16 -51°; C3-C4-S6-C7 -63°,4.7
3,C1-O2-C3-C4 -178°; O2-C3-C4-N5 60°; C3-C4-N5-H16 58°; C3-C4-S6-C7 172°,4.8
4,C1-O2-C3-C4 -82°; O2-C3-C4-N5 172°; C3-C4-N5-H16 178°; C3-C4-S6-C7 67°,6.5
5,C1-O2-C3-C4 85°; O2-C3-C4-N5 61°; C3-C4-N5-H16 -57°; C3-C4-S6-C7 174°,10.3

**COC/C=C\c1cccc(Br)c1**

conformer,shape,relative energy (kJ/mol)
1,C1-O2-C3-C4 -179°; O2-C3-C4-C5 93°; C4-C5-C6-C7 145°,0.0
2,C1-O2-C3-C4 178°; O2-C3-C4-C5 95°; C4-C5-C6-C7 -38°,1.6
3,C1-O2-C3-C4 -72°; O2-C3-C4-C5 140°; C4-C5-C6-C7 -143°,3.2
4,C1-O2-C3-C4 -71°; O2-C3-C4-C5 138°; C4-C5-C6-C7 40°,3.4

**C[Si](C)(C)[C@@H]1CC[C@H]1C(=O)c1ccccc1**

conformer,shape,relative energy (kJ/mol)
1,C1-Si2-C5-C6 170°; C7-C8-C9-O10 1°; C8-C9-C11-C12 -1°,0.0
2,C1-Si2-C5-C6 -68°; C7-C8-C9-O10 105°; C8-C9-C11-C12 1°,0.5
3,C1-Si2-C5-C6 -174°; C7-C8-C9-O10 16°; C8-C9-C11-C12 26°,2.0

**C=C[C@@H](S/C=C/C=O)[S@@](C)=O**

conformer,shape,relative energy (kJ/mol)
1,C1-C2-C3-S4 -111°; C2-C3-S4-C5 57°; C3-S4-C5-C6 -177°; C5-C6-C7-O8 -179°; C2-C3-S9-C10 173°,0.0
2,C1-C2-C3-S4 3°; C2-C3-S4-C5 -165°; C3-S4-C5-C6 -176°; C5-C6-C7-O8 179°; C2-C3-S9-C10 -57°,0.7
3,C1-C2-C3-S4 117°; C2-C3-S4-C5 56°; C3-S4-C5-C6 -164°; C5-C6-C7-O8 179°; C2-C3-S9-C10 177°,1.3
4,C1-C2-C3-S4 -58°; C2-C3-S4-C5 -167°; C3-S4-C5-C6 167°; C5-C6-C7-O8 180°; C2-C3-S9-C10 66°,1.5

**C=C[C@@H](S/C=C\C=O)[S@](C)=O**

conformer,shape,relative energy (kJ/mol)
1,C1-C2-C3-S4 115°; C2-C3-S4-C5 62°; C3-S4-C5-C6 -177°; C5-C6-C7-O8 -1°; C2-C3-S9-C10 64°,0.0
2,C1-C2-C3-S4 146°; C2-C3-S4-C5 -164°; C3-S4-C5-C6 173°; C5-C6-C7-O8 178°; C2-C3-S9-C10 -62°,5.7
3,C1-C2-C3-S4 -3°; C2-C3-S4-C5 -163°; C3-S4-C5-C6 179°; C5-C6-C7-O8 180°; C2-C3-S9-C10 -71°,6.8
4,C1-C2-C3-S4 117°; C2-C3-S4-C5 56°; C3-S4-C5-C6 -159°; C5-C6-C7-O8 -177°; C2-C3-S9-C10 61°,7.7

**C=C[C@@H](S/C=C\S)N(C)C**

conformer,shape,relative energy (kJ/mol)
1,C1-C2-C3-S4 11°; C2-C3-S4-C5 -142°; C3-S4-C5-C6 70°; C5-C6-S7-H17 8°; C2-C3-N8-C9 -63°,0.0
2,C1-C2-C3-S4 108°; C2-C3-S4-C5 -73°; C3-S4-C5-C6 -82°; C5-C6-S7-H17 -6°; C2-C3-N8-C9 167°,4.3
3,C1-C2-C3-S4 111°; C2-C3-S4-C5 -69°; C3-S4-C5-C6 -133°; C5-C6-S7-H17 5°; C2-C3-N8-C9 168°,5.0
4,C1-C2-C3-S4 1°; C2-C3-S4-C5 -76°; C3-S4-C5-C6 -178°; C5-C6-S7-H17 2°; C2-C3-N8-C9 -66°,5.1
5,C1-C2-C3-S4 125°; C2-C3-S4-C5 -178°; C3-S4-C5-C6 156°; C5-C6-S7-H17 -10°; C2-C3-N8-C9 74°,6.0